**Calculated electron affinities of radicals (gas phase, 298.15 K, ±0.02 eV)**

radical	anion	electron affinity (eV)
CN(C)[CH]C(=O)Cl	CN(C)[CH-]C(=O)Cl	1.815
C=CCC=N[CH]C#N	C=CCC=N[CH-]C#N	1.893
[CH2]C(=O)Oc1ccccc1O	[CH2-]C(=O)Oc1ccccc1O	2.369
CC(=O)Oc1ccccc1[O]	CC(=O)Oc1ccccc1[O-]	2.645